## Calculated deprotonation enthalpies (isolated molecules, 298.15 K, machine-learned potential, ±3 kJ/mol)

### C=Cc1ccc2ccc(OC(C)=O)cc2n1

ion formed,atom,deprotonation enthalpy (kJ/mol)
C=Cc1ccc2ccc(OC([CH2-])=O)cc2n1,C,1496

### C=Cc1ccc2ccc(S)nc2c1

ion formed,atom,deprotonation enthalpy (kJ/mol)
C=Cc1ccc2ccc([S-])nc2c1,S,1399

### CC(=O)Nc1ccc2ccc(Br)cc2n1

ion formed,atom,deprotonation enthalpy (kJ/mol)
CC(=O)[N-]c1ccc2ccc(Br)cc2n1,N,1438
[CH2-]C(=O)Nc1ccc2ccc(Br)cc2n1,C,1495

### CC(=O)Nc1ccc2ccc(Br)nc2c1

ion formed,atom,deprotonation enthalpy (kJ/mol)
CC(=O)[N-]c1ccc2ccc(Br)nc2c1,N,1421
[CH2-]C(=O)Nc1ccc2ccc(Br)nc2c1,C,1498

### CC(=O)Nc1ccc2ccc(C#N)nc2c1

ion formed,atom,deprotonation enthalpy (kJ/mol)
CC(=O)[N-]c1ccc2ccc(C#N)nc2c1,N,1407
[CH2-]C(=O)Nc1ccc2ccc(C#N)nc2c1,C,1484

### CC(=O)Nc1ccc2ccc(C(=O)O)nc2c1

ion formed,atom,deprotonation enthalpy (kJ/mol)
CC(=O)[N-]c1ccc2ccc(C(=O)O)nc2c1,N,1399
CC(=O)Nc1ccc2ccc(C(=O)[O-])nc2c1,O,1429
[CH2-]C(=O)Nc1ccc2ccc(C(=O)O)nc2c1,C,1480

### CC(=O)Nc1ccc2ccc(C(C)(C)C)nc2c1

ion formed,atom,deprotonation enthalpy (kJ/mol)
CC(=O)[N-]c1ccc2ccc(C(C)(C)C)nc2c1,N,1440
[CH2-]C(=O)Nc1ccc2ccc(C(C)(C)C)nc2c1,C,1515

### CC(=O)Nc1ccc2ccc(C(F)(F)F)cc2n1

ion formed,atom,deprotonation enthalpy (kJ/mol)
CC(=O)[N-]c1ccc2ccc(C(F)(F)F)cc2n1,N,1429
[CH2-]C(=O)Nc1ccc2ccc(C(F)(F)F)cc2n1,C,1489